Electron affinities of radicals (calculated, gas phase, 298.15 K, ±0.5 kcal/mol):

radical                 anion                    electron affinity (kcal/mol)
[C]#CCC(O)CC            [C-]#CCC(O)CC            74.6
C#CCC([O])CC            C#CCC([O-])CC            51.9
[C]#CCC(O)CC(N)=O       [C-]#CCC(O)CC(N)=O       81.4
C#CCC([O])CC(N)=O       C#CCC([O-])CC(N)=O       71.3
C#CCC(O)[CH]C(N)=O      C#CCC(O)[CH-]C(N)=O      46.8
C#CCC(O)CC([NH])=O      C#CCC(O)CC([NH-])=O      78.3
[C]#CCC(O)CCO           [C-]#CCC(O)CCO           80.2
C#CCC([O])CCO           C#CCC([O-])CCO           65.7
C#CCC(O)CC[O]           C#CCC(O)CC[O-]           62.2
[C]#CCC(O)CF            [C-]#CCC(O)CF            78.2
C#CCC([O])CF            C#CCC([O-])CF            58.2
[C]#CCC(O)CN=[N+]=[N-]  [C-]#CCC(O)CN=[N+]=[N-]  81.1
C#CCC([O])CN=[N+]=[N-]  C#CCC([O-])CN=[N+]=[N-]  60.3
[C]#CCC(O)CON=O         [C-]#CCC(O)CON=O         81.6
C#CCC([O])CON=O         C#CCC([O-])CON=O         62.1
C=CCC([O])CBr           C=CCC([O-])CBr           61.4
C=CCC([O])CC            C=CCC([O-])CC            49.5